# Bond dissociation enthalpies, calculated (isolated molecules, 298.15 K, from a machine-learned potential, ±0.019 eV)

## O=NOCC=CCCl

| bond | radicals formed | bond dissociation enthalpy (eV) |
| --- | --- | --- |
| C-H | O=NOC[C]=CCCl + hydrogen atom, [H] | 4.780 |
| C-H | O=NOCC=[C]CCl + hydrogen atom, [H] | 4.728 |
| C-C | [CH]=CCON=O + [CH2]Cl | 4.326 |
| C-C | [CH2]ON=O + [CH]=CCCl | 4.284 |
| C-H | O=NOCC=C[CH]Cl + hydrogen atom, [H] | 3.634 |
| C-H | O=NO[CH]C=CCCl + hydrogen atom, [H] | 3.548 |
| C-Cl | [CH2]C=CCON=O + chlorine atom, [Cl] | 3.005 |
| C-O | [O]N=O + [CH2]C=CCCl | 1.905 |
| N-O | [N]=O + [O]CC=CCCl | 1.805 |

## CC=C=CCC

| bond | radicals formed | bond dissociation enthalpy (eV) |
| --- | --- | --- |
| C-H | [CH2]CC=C=CC + hydrogen atom, [H] | 4.415 |
| C-H | [CH2]C=C=CCC + hydrogen atom, [H] | 3.849 |
| C-H | CC=C=[C]CC + hydrogen atom, [H] | 3.805 |
| C-H | C[C]=C=CCC + hydrogen atom, [H] | 3.790 |
| C-H | C[CH]C=C=CC + hydrogen atom, [H] | 3.736 |
| C-C | methyl radical, [CH3] + [CH]=C=CCC | 3.451 |
| C-C | [CH]=C=CC + ethyl radical, [CH2]C | 3.406 |
| C-C | [CH2]C=C=CC + methyl radical, [CH3] | 3.345 |